# Bonds broken and formed (calculated, gas phase, 298.15 K, bond dissociation enthalpies in kJ/mol, ±2 kJ/mol)

CN(C)COC(=O)C(N)Br + C (methane) → CC(N)Br + CN(C)COC=O; broken C-C in CN(C)COC(=O)C(N)Br 364.7, C-H in C (methane) 438.0; formed C-C in CC(N)Br 373.6, C-H in CN(C)COC=O 405.2; ΔH 802.7 - 778.8 = 23.9 kJ/mol

O=C1CC(C2CO2)C(=O)O1 + BrBr (bromine) → Br (hydrogen bromide) + O=C1OC(=O)C(C2CO2)C1Br; broken H-C in O=C1CC(C2CO2)C(=O)O1 400.6, Br-Br in BrBr (bromine) 192.5; formed H-Br in Br (hydrogen bromide) 364.7, C-Br in O=C1OC(=O)C(C2CO2)C1Br 251.4; ΔH 593.1 - 616.1 = -23.0 kJ/mol

BCC(=O)OC + N (ammonia) → BCC(N)=O + CO (methanol); broken C-O in BCC(=O)OC 418.8, N-H in N (ammonia) 448.6; formed C-N in BCC(N)=O 409.2, O-H in CO (methanol) 438.1; ΔH 867.4 - 847.3 = 20.1 kJ/mol